Enthalpies of isomers of C7H10O5S (calculated, gas phase, 298.15 K, ±1 kJ/mol)

| isomer | enthalpy above the lowest of these (kJ/mol) |
| --- | --- |
| CS(=O)(=O)[C@H](O)/C=C\C(=O)[C@@H]1CO1 | 0.0 |
| CS(=O)(=O)[C@H](O)/C=C/C(=O)[C@@H]1CO1 | 1.5 |
| CS(=O)(=O)[C@H](O)/C=C/C(=O)[C@H]1CO1 | 3.0 |
| CS(=O)(=O)[C@H](O)/C=C\C(=O)[C@H]1CO1 | 6.8 |